Computed reaction energies (gas phase, 298.15 K, from a machine-learned potential, ±0.8 kcal/mol):

{"reaction": "O=CNC(=O)c1cccc(O)c1 + [H][H] (hydrogen) = O=C(NCO)c1cccc(O)c1", "type": "reverse of the loss of hydrogen from the alcohol", "reaction_enthalpy_kcal_per_mol": -10.8}
{"reaction": "O=C(NC(O)Cl)c1cccc(O)c1 + Cl (hydrogen chloride) = O=C(NCO)c1cccc(O)c1 + ClCl (chlorine)", "type": "reverse of the chlorination of a saturated carbon", "reaction_enthalpy_kcal_per_mol": 30.4}
{"reaction": "O=C(NCO)c1cc(O)ccc1Cl + Cl (hydrogen chloride) = O=C(NCO)c1cccc(O)c1 + ClCl (chlorine)", "type": "reverse of the chlorination of the aromatic ring", "reaction_enthalpy_kcal_per_mol": 25.2}
{"reaction": "O=C(NCO)c1cc(O)cc(Cl)c1 + Cl (hydrogen chloride) = O=C(NCO)c1cccc(O)c1 + ClCl (chlorine)", "type": "reverse of the chlorination of the aromatic ring", "reaction_enthalpy_kcal_per_mol": 28.7}
{"reaction": "O=C(NC(O)Cl)c1cccc(S)c1 + Cl (hydrogen chloride) = O=C(NCO)c1cccc(S)c1 + ClCl (chlorine)", "type": "reverse of the chlorination of a saturated carbon", "reaction_enthalpy_kcal_per_mol": 31.1}
{"reaction": "Cc1cccc(S)c1 + O=CNCO = O=C(NCO)c1cccc(S)c1 + C (methane)", "type": "reverse of the exchange of groups with methane", "reaction_enthalpy_kcal_per_mol": -9.0}
{"reaction": "O=C(NCO)c1cccc(S)c1[N+](=O)[O-] + O (water) = O=C(NCO)c1cccc(S)c1 + O[N+](=O)[O-] (nitric acid)", "type": "reverse of the nitration of the aromatic ring with nitric acid", "reaction_enthalpy_kcal_per_mol": 22.9}
{"reaction": "NCO + O=C(O)c1cccc(S)c1 = O=C(NCO)c1cccc(S)c1 + O (water)", "type": "reverse of the hydrolysis of the C(=O)-N bond", "reaction_enthalpy_kcal_per_mol": -5.5}